Computed isomers (isolated molecules, 298.15 K)

C3H7BO3S (±0.8 kJ/mol)

{"isomer": "OB(O)C/C(O)=C/S", "relative_enthalpy_kj_per_mol": 0.0}
{"isomer": "OB(O)C/C(O)=C\\S", "relative_enthalpy_kj_per_mol": 20.0}

C12H22OS (±1 kJ/mol)

{"isomer": "CCO[C@@]12CCCCC[C@H]1CSCC2", "relative_enthalpy_kj_per_mol": 0.0}
{"isomer": "CCO[C@@]12CCCCC[C@@H]1CSCC2", "relative_enthalpy_kj_per_mol": 1.8}

C6H9NO2S (±0.8 kJ/mol)

{"isomer": "C=C[C@@H](N)S/C=C/C(=O)O", "relative_enthalpy_kj_per_mol": 0.0}
{"isomer": "C=C[C@@H](N)S/C=C\\C(=O)O", "relative_enthalpy_kj_per_mol": 1.9}

C6H9F3O2 (±2 kJ/mol)

{"isomer": "O[C@@H]1CCC[C@@H](C(F)(F)F)O1", "relative_enthalpy_kj_per_mol": 0.0}
{"isomer": "OC[C@@H]1CO[C@@H](C(F)(F)F)C1", "relative_enthalpy_kj_per_mol": 49.2}
{"isomer": "CO[C@@H]1C[C@@H](C(F)(F)F)CO1", "relative_enthalpy_kj_per_mol": 50.0}
{"isomer": "CC(=O)CCOCC(F)(F)F", "relative_enthalpy_kj_per_mol": 52.7}
{"isomer": "CO[C@@H]1CO[C@@H](C(F)(F)F)C1", "relative_enthalpy_kj_per_mol": 88.9}
{"isomer": "C=CCCOCOC(F)(F)F", "relative_enthalpy_kj_per_mol": 110.6}
{"isomer": "FC(F)(F)OCOCC1CC1", "relative_enthalpy_kj_per_mol": 134.2}
{"isomer": "C=CCOCOCC(F)(F)F", "relative_enthalpy_kj_per_mol": 151.0}

C9H15BrO2S (±1 kJ/mol)

{"isomer": "COC(=O)[C@@]1(C)CSCC[C@H](Br)C1", "relative_enthalpy_kj_per_mol": 0.0}
{"isomer": "COC(=O)[C@@]1(C)CSCC[C@@H](Br)C1", "relative_enthalpy_kj_per_mol": 4.2}

C12H13N3O (±3 kJ/mol)

{"isomer": "CC(=O)Nc1nc(Cc2ccccc2)c[nH]1", "relative_enthalpy_kj_per_mol": 0.0}
{"isomer": "CCc1cnc(NC(=O)c2ccccc2)[nH]1", "relative_enthalpy_kj_per_mol": 5.6}
{"isomer": "CC(=O)Nc1ccc2ccc(CN)nc2c1", "relative_enthalpy_kj_per_mol": 14.9}
{"isomer": "CC(=O)Nc1cccc2nc(CN)ccc12", "relative_enthalpy_kj_per_mol": 24.5}
{"isomer": "CN(C)c1ccc2ccc(C(N)=O)nc2c1", "relative_enthalpy_kj_per_mol": 24.9}
{"isomer": "CC[C@@H]1Cc2nc(C#N)cc(C(N)=O)c2C1", "relative_enthalpy_kj_per_mol": 35.3}
{"isomer": "CC(=O)Nc1ccc(Cc2cccnc2)[nH]1", "relative_enthalpy_kj_per_mol": 57.2}
{"isomer": "CC(=O)Nc1cc(Cc2ccccc2)[nH]n1", "relative_enthalpy_kj_per_mol": 66.6}
{"isomer": "OCc1ccnc(CCc2ccccn2)n1", "relative_enthalpy_kj_per_mol": 96.7}
{"isomer": "CN(C)/C=N/C(=O)Cc1ccc(C#N)cc1", "relative_enthalpy_kj_per_mol": 116.2}
{"isomer": "NCc1cccc(OCc2ccncc2)n1", "relative_enthalpy_kj_per_mol": 121.7}
{"isomer": "CCc1ccc([C@@H](O)c2cnncn2)cc1", "relative_enthalpy_kj_per_mol": 206.0}

C7H13NO (±1.7 kJ/mol)

{"isomer": "CC(C)[C@@H]1C[C@@H]1C(N)=O", "relative_enthalpy_kj_per_mol": 0.0}
{"isomer": "CC(C)C[C@@H](O)CC#N", "relative_enthalpy_kj_per_mol": 8.4}
{"isomer": "NCC1=CCC[C@@H]1CO", "relative_enthalpy_kj_per_mol": 52.5}
{"isomer": "NCCC(=O)CC1CC1", "relative_enthalpy_kj_per_mol": 94.5}
{"isomer": "CO/C(C)=N/CC1CC1", "relative_enthalpy_kj_per_mol": 135.4}
{"isomer": "C=C(C)[C@@H]1N[C@@H]1COC", "relative_enthalpy_kj_per_mol": 204.6}

C11H23N2OP (±1 kJ/mol)

{"isomer": "CO[C@@H]1[C@@H](P(C)C)C[C@@]2(N(C)C)NC[C@@H]12", "relative_enthalpy_kj_per_mol": 0.0}
{"isomer": "CO[C@@H]1[C@H](P(C)C)C[C@@]2(N(C)C)NC[C@@H]12", "relative_enthalpy_kj_per_mol": 1.6}
{"isomer": "CO[C@@H]1[C@H](P(C)C)C[C@]2(N(C)C)NC[C@H]12", "relative_enthalpy_kj_per_mol": 10.7}
{"isomer": "CO[C@@H]1[C@H](P(C)C)C[C@]2(N(C)C)NC[C@@H]12", "relative_enthalpy_kj_per_mol": 129.7}